## Isomers (computed, gas phase, 298.15 K, ±0.9 kJ/mol)

### C10H11NO2S

isomer: enthalpy above the lowest of these (kJ/mol)
- CSC/C=C/c1ccc([N+](=O)[O-])cc1: 0.0
- CSC/C=C\c1ccc([N+](=O)[O-])cc1: 9.9

### C5H7FO2

- CC(=O)O/C=C/CF: 0.0
- CC(=O)O/C=C\CF: 2.0